## Calculated enthalpies of isomers of C12H16F2N2O3S2 (isolated molecules, 298.15 K, ±0.013 eV)

| isomer | ΔH relative to the lowest isomer listed (eV) |
| --- | --- |
| CC(C)(C)O/N=C(\c1ccc(C(F)F)cc1S)S(N)(=O)=O | 0.000 |
| CC(C)(C)O/N=C(/c1ccc(C(F)F)cc1S)S(N)(=O)=O | 0.080 |